Reaction enthalpies from bond strengths, calculated (isolated molecules, 298.15 K, bond dissociation enthalpies in kJ/mol, from a machine-learned potential, ±3 kJ/mol):

CS(=O)C1C=CCCC1c1ccc(N)cc1 + ClCl (chlorine) → Cl (hydrogen chloride) + CS(=O)C1C=CCCC1c1ccc(N)cc1Cl: ΔH -126 kJ/mol
  broken: H-C in CS(=O)C1C=CCCC1c1ccc(N)cc1 468, Cl-Cl in ClCl (chlorine) 242
  formed: H-Cl in Cl (hydrogen chloride) 431, C-Cl in CS(=O)C1C=CCCC1c1ccc(N)cc1Cl 405